Calculated conformers (gas phase, atoms numbered as in the SMILES, hydrogens last, machine-learned potential, ±0.004 eV)

C=C[C@@H](COC)S/C=C\P(C)C

conformer  shape                                                                                        ΔE (eV)
1          C1-C2-C3-C4 126°; C2-C3-C4-O5 -63°; C3-C4-O5-C6 179°; C2-C3-S7-C8 64°; C3-S7-C8-C9 172°      0.000
2          C1-C2-C3-C4 -9°; C2-C3-C4-O5 67°; C3-C4-O5-C6 175°; C2-C3-S7-C8 -55°; C3-S7-C8-C9 179°       0.015
3          C1-C2-C3-C4 -12°; C2-C3-C4-O5 -169°; C3-C4-O5-C6 -173°; C2-C3-S7-C8 -62°; C3-S7-C8-C9 -148°  0.022
4          C1-C2-C3-C4 -9°; C2-C3-C4-O5 67°; C3-C4-O5-C6 176°; C2-C3-S7-C8 -52°; C3-S7-C8-C9 162°       0.028
5          C1-C2-C3-C4 125°; C2-C3-C4-O5 56°; C3-C4-O5-C6 178°; C2-C3-S7-C8 173°; C3-S7-C8-C9 142°      0.041

Clc1nc(Cl)nc(/C=N/C2CCCCCC2)n1

conformer  shape                                   ΔE (eV)
1          N6-C7-C8-N9 -180°; C8-N9-C10-C11 113°   0.000
2          N6-C7-C8-N9 177°; C8-N9-C10-C11 108°    0.005
3          N6-C7-C8-N9 -180°; C8-N9-C10-C11 -112°  0.080